**Proton affinities of C1OC2CNCC2S1 (computed, gas phase, 298.15 K, ±0.5 kcal/mol)**

ion formed	atom	proton affinity (kcal/mol)
C1OC2C[NH2+]CC2S1	N	224.8
C1OC2CNCC2[SH+]1	S	204.2
C1[OH+]C2CNCC2S1	O	193.9